# Heats of reaction (computed, isolated molecules, 298.15 K, machine-learned potential, ±3 kJ/mol)

| reaction | type | ΔH (kJ/mol) | Gibbs energy of reaction (kJ/mol) | log10 K |
| --- | --- | --- | --- | --- |
| OB(O)C1CC(Cl)N1 + chlorine (ClCl) ⇌ OB(O)C1(Cl)CC(Cl)N1 + hydrogen chloride (Cl) | chlorination of a saturated carbon | -140 | -139 | 24.3 |
| OB(O)C1CC(Cl)N1 + chlorine (ClCl) ⇌ OB(O)C1NC(Cl)C1Cl + hydrogen chloride (Cl) | chlorination of a saturated carbon | -108 | -107 | 18.8 |
| OB(O)C1CC(Cl)N1 ⇌ OB(O)C1C=CN1 + hydrogen chloride (Cl) | loss of hydrogen chloride | 99 | 53 | -9.3 |
| OB(O)C1CC(Cl)N1 + water (O) ⇌ OB(O)C1CC(O)N1 + hydrogen chloride (Cl) | exchange of chlorine for hydroxyl | 5 | 7 | -1.3 |
| [N-]=[N+]=CC(=O)CC1CC1 + hydroxylamine (NO) ⇌ [N-]=[N+]=CC(CC1CC1)=NO + water (O) | oxime formation | -38 | -31 | 5.4 |
| [N-]=[N+]=CC(=O)CC1CC1 + hydrogen ([H][H]) ⇌ CC(C)CC(=O)C=[N+]=[N-] | opening of the three-membered ring with hydrogen | -164 | -131 | 22.9 |
| [N-]=[N+]=CC(=O)CC1CC1 + chlorine (ClCl) ⇌ [N-]=[N+]=CC(=O)CC1(Cl)CC1 + hydrogen chloride (Cl) | chlorination of a saturated carbon | -128 | -124 | 21.7 |
| [N-]=[N+]=CC(=O)CC1CC1 + hydrogen ([H][H]) ⇌ [N-]=[N+]=CC(O)CC1CC1 | hydrogenation of the C=O bond | -31 | 4 | -0.8 |
| [N-]=[N+]=CC(=O)CC1CC1 + methanol (CO) ⇌ COC(O)(C=[N+]=[N-])CC1CC1 | addition of methanol to the carbonyl group | -9 | 45 | -7.8 |
| [N-]=[N+]=CC(=O)CC1CC1 + water (O) ⇌ [N-]=[N+]=CC(O)(O)CC1CC1 | hydration of the carbonyl group | 8 | 57 | -10.0 |
| [N-]=[N+]=CC(=O)CC1CC1 + hydrogen cyanide (C#N) ⇌ N#CC(O)(C=[N+]=[N-])CC1CC1 | addition of hydrogen cyanide to the carbonyl group | -8 | 38 | -6.7 |
| [N-]=[N+]=CC(=O)CC1CC1 + methane (C) ⇌ CC(=O)C=[N+]=[N-] + methylcyclopropane (CC1CC1) | exchange of groups with methane | 9 | 0 | 0.0 |